Arch cut from different solids and heated, 1.5 ps at each temperature, computed

| cut from | atoms | 300 K | 700 K | 1100 K | 1600 K | 2200 K |
| --- | --- | --- | --- | --- | --- | --- |
| copper | Cu36 | loses its shape without heat | loses its shape without heat | loses its shape without heat | loses its shape without heat | loses its shape without heat |
| table salt | Na10Cl10 | loses its shape without heat | loses its shape without heat | loses its shape without heat | loses its shape without heat | loses its shape without heat |
| calcium oxide | Ca14O14 | folds up | folds up | folds up | folds up | bends but holds |
| silver chloride | Ag10Cl10 | loses its shape without heat | loses its shape without heat | loses its shape without heat | loses its shape without heat | loses its shape without heat |
| potassium bromide | K13Br13 | holds its shape | bends but holds | rearranges | loses its order | loses its order and sheds a piece |
| lithium fluoride | Li11F11 | loses its shape without heat | loses its shape without heat | loses its shape without heat | loses its shape without heat | loses its shape without heat |
| magnesium oxide | Mg11O11 | loses its shape without heat | loses its shape without heat | loses its shape without heat | loses its shape without heat | loses its shape without heat |
| gold | Au22 | loses its shape without heat | loses its shape without heat | loses its shape without heat | loses its shape without heat | loses its shape without heat |
| silver | Ag28 | loses its shape without heat | loses its shape without heat | loses its shape without heat | loses its shape without heat | loses its shape without heat |

Giraffe cut from diamond, C50H68, heated, 1.5 ps at each temperature

| temperature (K) | bonds left from before heating | pieces | outcome |
| --- | --- | --- | --- |
| 300 | 100% | 1 | holds its shape |
| 700 | 100% | 1 | holds its shape |
| 1100 | 100% | 1 | holds its shape |
| 1600 | 100% | 1 | bends but holds |
| 2200 | 100% | 1 | bends but holds |

Giraffe cut from zinc oxide, Zn13O13

Root-mean-square spreads of the atoms along three axes (Å): as cut 3.9 × 1.9 × 1.3, relaxed 5.2 × 1.6 × 1.1

Energy released: 20.0 eV, ±2%

As cut (Å):
O -5.68 -1.15 -3.36
O -5.68 1.15 -1.15
Zn -4.57 -2.27 -2.25
Zn -4.55 0.01 -4.53
Zn -4.51 0.03 0.01
Zn -4.55 2.30 -2.28
O -3.38 -1.17 -1.16
O -3.41 1.13 -3.38
O -3.45 1.14 1.14
Zn -2.28 -0.01 2.31
Zn -2.23 2.30 -0.03
O -1.09 -1.12 1.18
O -1.15 1.17 -1.15
Zn -0.02 -0.00 0.01
O 1.14 1.14 1.12
Zn 2.32 -0.03 2.31
Zn 2.29 2.24 -0.01
O 3.41 -1.12 -3.43
O 3.41 -1.17 1.13
O 3.39 1.12 -1.13
Zn 4.55 -2.27 -2.28
Zn 4.56 -0.00 -4.53
Zn 4.57 -0.00 0.05
Zn 4.59 2.27 -2.30
O 5.69 -1.13 -1.15
O 5.67 1.13 1.15

Relaxed (Å):
O -8.80 0.09 -3.21
O -4.30 1.40 -1.87
Zn -7.48 -0.83 -2.46
Zn -8.11 1.71 -3.38
Zn -4.57 -0.57 -1.45
Zn -5.54 2.42 -2.60
O -6.06 -1.54 -1.73
O -7.00 3.10 -3.33
O -2.81 -0.54 -0.83
Zn -1.17 -0.95 -0.38
Zn -2.52 1.42 -1.33
O 0.54 -0.72 -0.07
O -0.87 2.04 -1.06
Zn 0.68 1.35 -0.52
O 2.45 1.22 0.01
Zn 2.30 -0.68 0.48
Zn 4.06 1.97 -0.50
O 6.00 -3.08 -0.86
O 3.81 -1.37 1.26
O 5.23 2.18 -1.84
Zn 5.32 -2.39 0.65
Zn 6.21 -1.67 -1.93
Zn 4.95 0.05 1.87
Zn 5.89 0.59 -2.31
O 6.16 -1.36 2.19
O 4.69 1.83 1.46

Pyramid cut from potassium bromide, K11Br11, heated, 1.5 ps at each temperature

| temperature (K) | bonds left from before heating | pieces | outcome |
| --- | --- | --- | --- |
| 300 | 100% | 1 | holds its shape |
| 700 | 98% | 1 | holds its shape |
| 1100 | 81% | 1 | rearranges |
| 1600 | 79% | 1 | rearranges |
| 2200 | 57% | 1 | loses its order and draws into a ball |